# Computed electron affinities of radicals (isolated molecules, 298.15 K, ±0.4 kcal/mol)

radical,anion,electron affinity (kcal/mol)
[N-]=[N+]=NC(=O)C1CCCC(C[NH])C1,[N-]=[N+]=NC(=O)C1CCCC(C[NH-])C1,23.0
[NH]CNC(=O)CF,[NH-]CNC(=O)CF,34.9
NCNC(=O)[CH]F,NCNC(=O)[CH-]F,36.3
[N-]=[N+]=NC(=O)[C]1CCCC(CN)C1,[N-]=[N+]=NC(=O)[C-]1CCCC(CN)C1,50.9
NC[N]C(=O)CF,NC[N-]C(=O)CF,71.6